# Enthalpies of isomers of C19H30N2O (calculated, isolated molecules, 298.15 K, from a machine-learned potential, ±0.014 eV)

isomer: enthalpy above the lowest of these (eV)
NC[C@@]12CC[C@@H](CCCc3ccncc3)CC[C@H]1CCOC2: 0.009
NC[C@@]12CC[C@H](CCCc3ccncc3)CC[C@@H]1CCOC2: 0.008
NC[C@@]12CC[C@H](CCCc3ccncc3)CC[C@H]1CCOC2: 0.004
NC[C@@]12CC[C@@H](CCCc3ccncc3)CC[C@@H]1CCOC2: 0.000